## Bond dissociation enthalpies, computed (gas phase, 298.15 K, from a machine-learned potential, ±0.5 kcal/mol)

### CC(=O)OC1COC(C)C1

bond	radicals formed	bond dissociation enthalpy (kcal/mol)
C-H	[CH2]C1CC(OC(C)=O)CO1 + [H]	102.8
C-O	C[C]=O + CC1CC([O])CO1	100.3
C-H	CC(=O)OC1[CH]C(C)OC1 + [H]	100.0
C-H	CC(=O)O[C]1COC(C)C1 + [H]	99.5
C-H	[CH2]C(=O)OC1COC(C)C1 + [H]	98.5
C-C	[CH3] + CC1CC(O[C]=O)CO1	94.5
C-H	C[C]1CC(OC(C)=O)CO1 + [H]	93.7
C-H	CC(=O)OC1[CH]OC(C)C1 + [H]	92.6
C-O	CC([O])=O + CC1C[CH]CO1	88.8
C-C	CC(=O)OC1C[CH]OC1 + [CH3]	87.0

### Fc1ccc(C#CC[SiH3])cc1

bond	radicals formed	bond dissociation enthalpy (kcal/mol)
C-C	Fc1cc[c]cc1 + [C]#CC[SiH3]	139.1
C-F	[F] + [SiH3]CC#Cc1cc[c]cc1	126.6
C-C	[C]#Cc1ccc(F)cc1 + [CH2][SiH3]	121.0
C-H	Fc1[c]cc(C#CC[SiH3])cc1 + [H]	115.2
C-H	Fc1c[c]c(C#CC[SiH3])cc1 + [H]	114.1
Si-H	Fc1ccc(C#CC[SiH2])cc1 + [H]	93.1
C-H	Fc1ccc(C#C[CH][SiH3])cc1 + [H]	85.4
C-Si	[CH2]C#Cc1ccc(F)cc1 + [SiH3]	73.5

### CP(C)C(Cl)CS(C)(=O)=O

bond	radicals formed	bond dissociation enthalpy (kcal/mol)
C-H	[CH2]S(=O)(=O)CC(Cl)P(C)C + [H]	104.4
C-H	CP(C)C(Cl)[CH]S(C)(=O)=O + [H]	99.1
C-H	[CH2]P(C)C(Cl)CS(C)(=O)=O + [H]	98.7
C-H	CP(C)[C](Cl)CS(C)(=O)=O + [H]	92.9
C-C	CP(C)[CH]Cl + [CH2]S(C)(=O)=O	86.6
C-Cl	CP(C)[CH]CS(C)(=O)=O + [Cl]	77.0
C-P	[CH3] + C[P]C(Cl)CS(C)(=O)=O	75.5
C-S	CP(C)C(Cl)C[S](=O)=O + [CH3]	71.6
C-S	[CH2]C(Cl)P(C)C + C[S](=O)=O	70.6
C-P	C[P]C + CS(=O)(=O)C[CH]Cl	69.3

### Cc1ccc(C2CC=CCC2)cc1

bond	radicals formed	bond dissociation enthalpy (kcal/mol)
C-H	Cc1[c]cc(C2CC=CCC2)cc1 + [H]	112.2
C-H	Cc1c[c]c(C2CC=CCC2)cc1 + [H]	111.8
C-H	Cc1ccc(C2CC=[C]CC2)cc1 + [H]	109.6
C-H	Cc1ccc(C2C[C]=CCC2)cc1 + [H]	109.2
C-C	[CH3] + [c]1ccc(C2CC=CCC2)cc1	103.3
C-C	Cc1cc[c]cc1 + [CH]1CC=CCC1	102.1
C-H	Cc1ccc(C2[CH]CC=CC2)cc1 + [H]	98.8
C-H	[CH2]c1ccc(C2CC=CCC2)cc1 + [H]	89.4
C-H	Cc1ccc([C]2CC=CCC2)cc1 + [H]	87.8
C-H	Cc1ccc(C2C[CH]C=CC2)cc1 + [H]	85.6
C-H	Cc1ccc(C2[CH]C=CCC2)cc1 + [H]	84.0

### COc1ccc(C2=CCCC2)cc1

bond	radicals formed	bond dissociation enthalpy (kcal/mol)
C-C	COc1cc[c]cc1 + [C]1=CCCC1	121.7
C-H	COc1ccc(C2=[C]CCC2)cc1 + [H]	113.4
C-H	COc1[c]cc(C2=CCCC2)cc1 + [H]	112.5
C-H	COc1c[c]c(C2=CCCC2)cc1 + [H]	112.2
C-O	C[O] + [c]1ccc(C2=CCCC2)cc1	102.0
C-H	[CH2]Oc1ccc(C2=CCCC2)cc1 + [H]	97.5
C-H	COc1ccc(C2=CC[CH]C2)cc1 + [H]	96.8
C-H	COc1ccc(C2=CCC[CH]2)cc1 + [H]	85.6
C-H	COc1ccc(C2=C[CH]CC2)cc1 + [H]	79.6
C-O	[CH3] + [O]c1ccc(C2=CCCC2)cc1	61.0

### COc1ccc2cc(C(N)CCC3CC3P(C)C)ncc2c1

bond	radicals formed	bond dissociation enthalpy (kcal/mol)
C-H	COc1[c]cc2cc(C(N)CCC3CC3P(C)C)ncc2c1 + [H]	114.0
C-H	COc1[c]c2cnc(C(N)CCC3CC3P(C)C)cc2cc1 + [H]	113.7
C-H	COc1c[c]c2cc(C(N)CCC3CC3P(C)C)ncc2c1 + [H]	113.6
C-H	COc1ccc2[c]c(C(N)CCC3CC3P(C)C)ncc2c1 + [H]	113.3
C-H	COc1ccc2cc(C(N)CCC3[CH]C3P(C)C)ncc2c1 + [H]	108.5
C-H	COc1ccc2cc(C(N)CCC3CC3P(C)C)n[c]c2c1 + [H]	105.7
C-H	COc1ccc2cc(C(N)CC[C]3CC3P(C)C)ncc2c1 + [H]	104.7
C-O	C[O] + CP(C)C1CC1CCC(N)c1cc2cc[c]cc2cn1	102.9
N-H	COc1ccc2cc(C([NH])CCC3CC3P(C)C)ncc2c1 + [H]	101.4
C-H	COc1ccc2cc(C(N)CCC3C[C]3P(C)C)ncc2c1 + [H]	101.0
C-H	COc1ccc2cc(C(N)[CH]CC3CC3P(C)C)ncc2c1 + [H]	100.8
C-C	[CH2]CC(N)c1cc2ccc(OC)cc2cn1 + CP(C)C1[CH]C1	99.3
C-H	[CH2]Oc1ccc2cc(C(N)CCC3CC3P(C)C)ncc2c1 + [H]	98.2
C-H	COc1ccc2cc(C(N)C[CH]C3CC3P(C)C)ncc2c1 + [H]	97.6
C-H	[CH2]P(C)C1CC1CCC(N)c1cc2ccc(OC)cc2cn1 + [H]	97.5
C-C	COc1ccc2c[c]ncc2c1 + CP(C)C1CC1CC[CH]N	96.0
C-C	[CH2]C(N)c1cc2ccc(OC)cc2cn1 + [CH2]C1CC1P(C)C	88.8
C-P	COc1ccc2cc(C(N)CCC3[CH]C3)ncc2c1 + C[P]C	84.5
C-H	COc1ccc2cc([C](N)CCC3CC3P(C)C)ncc2c1 + [H]	79.6
C-N	COc1ccc2cc([CH]CCC3CC3P(C)C)ncc2c1 + [NH2]	75.8
C-P	COc1ccc2cc(C(N)CCC3CC3[P]C)ncc2c1 + [CH3]	74.5
C-C	COc1ccc2cc([CH]N)ncc2c1 + [CH2]CC1CC1P(C)C	69.6
C-O	[CH3] + CP(C)C1CC1CCC(N)c1cc2ccc([O])cc2cn1	63.6

### NCc1cccc(CCCc2ccccc2)c1

bond	radicals formed	bond dissociation enthalpy (kcal/mol)
C-H	NCc1[c]ccc(CCCc2ccccc2)c1 + [H]	112.6
C-H	NCc1cc[c]c(CCCc2ccccc2)c1 + [H]	112.4
C-H	NCc1c[c]cc(CCCc2ccccc2)c1 + [H]	112.3
C-H	NCc1cccc(CCCc2c[c]ccc2)c1 + [H]	112.2
C-H	NCc1cccc(CCCc2cc[c]cc2)c1 + [H]	112.2
C-H	NCc1cccc(CCCc2[c]cccc2)c1 + [H]	112.1
C-H	NCc1[c]c(CCCc2ccccc2)ccc1 + [H]	112.0
C-C	[CH2]CCc1cccc(CN)c1 + [c]1ccccc1	103.7
C-C	NCc1c[c]ccc1 + [CH2]CCc1ccccc1	103.7
N-H	[NH]Cc1cccc(CCCc2ccccc2)c1 + [H]	99.9
C-H	NCc1cccc(C[CH]Cc2ccccc2)c1 + [H]	98.1
C-C	[CH2]N + [c]1cccc(CCCc2ccccc2)c1	95.1
C-H	NCc1cccc([CH]CCc2ccccc2)c1 + [H]	88.8
C-H	NCc1cccc(CC[CH]c2ccccc2)c1 + [H]	87.9
C-H	N[CH]c1cccc(CCCc2ccccc2)c1 + [H]	80.6
C-C	[CH2]Cc1cccc(CN)c1 + [CH2]c1ccccc1	78.7
C-C	[CH2]c1cccc(CN)c1 + [CH2]Cc1ccccc1	78.7
C-N	[NH2] + [CH2]c1cccc(CCCc2ccccc2)c1	73.0

### N#CC1OC1C1CC1

bond	radicals formed	bond dissociation enthalpy (kcal/mol)
C-C	[C]#N + [CH]1OC1C1CC1	122.2
C-H	N#CC1OC1C1[CH]C1 + [H]	109.6
C-C	N#CC1[CH]O1 + [CH]1CC1	107.4
C-H	N#CC1OC1[C]1CC1 + [H]	106.5
C-H	N#CC1O[C]1C1CC1 + [H]	101.7
C-H	N#C[C]1OC1C1CC1 + [H]	99.8